**Computed proton affinities (isolated molecules, 298.15 K, ±2 kJ/mol)**

COC(=O)C1CC(Cl)CO1

ion formed,atom,proton affinity (kJ/mol)
COC(=[OH+])C1CC(Cl)CO1,O,870.8
COC(=O)C1CC(Cl)C[OH+]1,O,838.2
C[OH+]C(=O)C1CC(Cl)CO1,O,798.0

COC(=O)C1CC(N(C)C)CO1

ion formed,atom,proton affinity (kJ/mol)
COC(=O)C1CC([NH+](C)C)CO1,N,961.3
COC(=O)C1CC(N(C)C)C[OH+]1,O,864.6
C[OH+]C(=O)C1CC(N(C)C)CO1,O,797.1

COC(=O)C1CC(OC(C)=O)CO1

ion formed,atom,proton affinity (kJ/mol)
COC(=[OH+])C1CC(OC(C)=O)CO1,O,887.9
COC(=O)C1CC(OC(C)=[OH+])CO1,O,842.4

COC(=O)C1CC(SC)CO1

ion formed,atom,proton affinity (kJ/mol)
COC(=[OH+])C1CC(SC)CO1,O,885.3
COC(=O)C1CC(SC)C[OH+]1,O,864.9
COC(=O)C1CC([SH+]C)CO1,S,842.7
C[OH+]C(=O)C1CC(SC)CO1,O,820.5

COC(=O)C1CC(c2ccccc2)CO1

ion formed,atom,proton affinity (kJ/mol)
COC(=[OH+])C1CC(c2ccccc2)CO1,O,874.2
COC(=O)C1CC(c2ccccc2)C[OH+]1,O,867.8
C[OH+]C(=O)C1CC(c2ccccc2)CO1,O,799.3

COC(=O)C1CCOC1

ion formed,atom,proton affinity (kJ/mol)
COC(=[OH+])C1CCOC1,O,870.3
COC(=O)C1CC[OH+]C1,O,864.4

COC(=O)C1COC(C(=O)OO)C1

ion formed,atom,proton affinity (kJ/mol)
COC(=[OH+])C1COC(C(=O)OO)C1,O,881.8
COC(=O)C1C[OH+]C(C(=O)OO)C1,O,823.4

COC(=O)C1COC(C(C)(C)C)C1

ion formed,atom,proton affinity (kJ/mol)
COC(=[OH+])C1COC(C(C)(C)C)C1,O,881.0
COC(=O)C1C[OH+]C(C(C)(C)C)C1,O,880.6

COC(=O)C1COC(C)C1

ion formed,atom,proton affinity (kJ/mol)
COC(=[OH+])C1COC(C)C1,O,876.1
COC(=O)C1C[OH+]C(C)C1,O,872.8

COC(=O)C1COC(C=O)C1

ion formed,atom,proton affinity (kJ/mol)
COC(=[OH+])C1COC(C=O)C1,O,880.7
COC(=O)C1C[OH+]C(C=O)C1,O,838.9

COC(=O)C1COC(CN)C1

ion formed,atom,proton affinity (kJ/mol)
COC(=O)C1COC(C[NH3+])C1,N,989.5

COC(=O)C1COC(Cc2ccccc2)C1

ion formed,atom,proton affinity (kJ/mol)
COC(=[OH+])C1COC(Cc2ccccc2)C1,O,892.0
COC(=O)C1C[OH+]C(Cc2ccccc2)C1,O,875.9